**Calculated reaction enthalpies from bond strengths (isolated molecules, 298.15 K, bond dissociation enthalpies in kcal/mol, ±0.5 kcal/mol)**

COC(=O)c1ccncc1S + N -> CN + O=C(O)c1ccncc1S
Broken: C-O in COC(=O)c1ccncc1S 88.9, N-H in N 107.2
Formed: C-N in CN 84.2, O-H in O=C(O)c1ccncc1S 110.5
ΔH = 196.1 - 194.7 = 1.4 kcal/mol